Distorted molecules: calculated positions (Å) and forces (eV/Å, ±0.009); atoms in the order of the SMILES, hydrogens last

# O=C[C@H]1C=C1C(=O)O

Energy above the relaxed shape: 1.299 eV

atom x y z Fx Fy Fz
O1 -0.822 -2.097 1.971 -5.673 -8.735 4.545
C2 -0.137 -1.333 1.564 2.677 9.781 -4.892
C3 -0.778 -0.129 0.801 -0.955 -0.680 0.771
C4 -0.096 1.226 0.853 -0.085 2.906 4.542
C5 0.079 0.569 -0.174 0.812 -1.849 -5.208
C6 0.613 0.561 -1.575 -3.031 -3.256 3.476
O7 1.211 1.388 -2.073 3.738 5.492 -2.391
O8 0.283 -0.531 -2.203 -1.492 -2.452 0.825
H9 0.912 -1.175 1.659 1.802 -0.520 0.316
H10 -1.928 -0.147 0.740 1.873 -0.197 -0.098
H11 0.108 2.110 1.470 -0.262 -0.653 -0.486
H12 0.629 -0.498 -3.073 0.594 0.163 -1.403

# C=C(C)[C@H]1CC[C@H](C(F)F)C1

Energy above the relaxed shape: 5.185 eV

atom x y z Fx Fy Fz
C1 0.109 1.364 2.596 0.800 -0.656 -4.430
C2 -0.124 1.489 1.099 -1.253 5.181 12.825
C3 -0.929 2.713 0.730 -0.680 -5.997 -3.868
C4 0.294 0.620 0.199 -1.356 -10.703 2.275
C5 1.205 -0.699 0.781 -3.327 1.588 0.352
C6 1.243 -1.666 -0.334 -0.976 -2.796 -2.460
C7 -0.201 -1.566 -1.067 -1.150 -0.191 8.811
C8 -0.230 -1.510 -2.443 1.549 -8.585 -1.206
F9 0.402 -0.560 -2.842 5.418 7.825 -3.332
F10 -1.379 -1.430 -2.967 -5.377 -0.060 -1.628
C11 -0.862 -0.226 -0.322 0.585 -0.317 -5.831
H12 0.782 0.597 3.112 -1.120 0.982 -1.206
H13 -0.172 2.177 3.241 -0.422 0.179 -0.061
H14 -1.116 3.411 1.383 -0.662 3.422 3.779
H15 -1.887 2.320 0.279 0.584 0.585 0.542
H16 -0.409 3.035 -0.099 0.956 1.649 -1.926
H17 0.858 0.959 -0.477 3.863 2.806 -5.822
H18 0.668 -1.051 1.707 0.492 0.086 -1.113
H19 2.123 -0.350 1.047 2.649 0.875 0.916
H20 1.942 -1.446 -1.176 0.062 0.160 1.089
H21 1.456 -2.795 -0.030 -0.444 2.394 -0.480
H22 -0.834 -2.394 -0.632 0.654 0.586 -0.978
H23 0.277 -2.483 -2.911 -0.809 1.258 0.906
H24 -1.364 0.321 -1.194 0.350 -0.467 1.174
H25 -1.662 -0.613 0.242 -0.386 0.201 1.675